A distorted molecule: computed positions (Å), relaxed positions (Å), forces (meV/Å, ±9) and work on the way back, half of force times distance (meV); atoms in the order of the SMILES, hydrogens last

CC(=O)C[C@@H]1NC(=O)[C@H]1C(F)(F)F

| atom | x (Å) | y (Å) | z (Å) | x0 (Å) | y0 (Å) | z0 (Å) | Fx (meV/Å) | Fy (meV/Å) | Fz (meV/Å) | work (meV) |
| --- | --- | --- | --- | --- | --- | --- | --- | --- | --- | --- |
| C1 | -1.671 | 2.671 | 1.441 | -1.710 | 2.645 | 1.432 | -1551 | -1481 | 775 | 46 |
| C2 | -0.782 | 1.474 | 1.351 | -0.767 | 1.476 | 1.363 | 771 | 828 | 979 | 12 |
| O3 | -0.086 | 1.153 | 2.288 | -0.098 | 1.125 | 2.313 | 158 | -390 | 420 | 10 |
| C4 | -0.680 | 0.762 | 0.063 | -0.678 | 0.746 | 0.038 | -1435 | -1682 | -395 | 17 |
| C5 | 0.200 | -0.461 | 0.112 | 0.210 | -0.472 | 0.125 | 66 | -675 | 973 | 10 |
| N6 | 1.625 | -0.155 | 0.406 | 1.618 | -0.184 | 0.397 | -287 | -968 | -1207 | 20 |
| C7 | 2.117 | -0.812 | -0.716 | 2.113 | -0.787 | -0.723 | -249 | 1177 | 399 | 14 |
| O8 | 3.227 | -0.974 | -1.136 | 3.215 | -0.990 | -1.143 | -113 | -332 | 2 | 3 |
| C9 | 0.667 | -1.069 | -1.243 | 0.672 | -1.089 | -1.216 | 354 | -1632 | 1412 | 36 |
| C10 | 0.339 | -2.571 | -1.446 | 0.343 | -2.539 | -1.417 | -1230 | 1938 | 1217 | 46 |
| F11 | -1.025 | -2.723 | -1.535 | -0.985 | -2.713 | -1.529 | 925 | 6 | -422 | 17 |
| F12 | 0.919 | -3.019 | -2.520 | 0.905 | -3.023 | -2.521 | 99 | -630 | -695 | 1 |
| F13 | 0.693 | -3.303 | -0.394 | 0.749 | -3.288 | -0.387 | 351 | -151 | -48 | 9 |
| H14 | -1.641 | 3.142 | 2.426 | -1.619 | 3.140 | 2.393 | 240 | -67 | -325 | 8 |
| H15 | -2.696 | 2.277 | 1.276 | -2.733 | 2.295 | 1.293 | 338 | 401 | 117 | -2 |
| H16 | -1.483 | 3.321 | 0.641 | -1.497 | 3.346 | 0.626 | 327 | 1144 | -985 | 19 |
| H17 | -1.705 | 0.473 | -0.274 | -1.684 | 0.465 | -0.285 | 615 | 164 | 158 | 5 |
| H18 | -0.305 | 1.416 | -0.670 | -0.292 | 1.447 | -0.708 | 483 | 1117 | -1031 | 40 |
| H19 | -0.236 | -1.237 | 0.806 | -0.204 | -1.208 | 0.813 | 509 | 770 | -677 | 17 |
| H20 | 2.095 | 0.149 | 1.242 | 2.060 | 0.140 | 1.241 | -171 | -34 | 105 | 3 |
| H21 | 0.406 | -0.529 | -2.117 | 0.383 | -0.532 | -2.104 | -200 | 497 | -770 | -3 |

Sum of the work: 330 meV. Energy above the relaxed shape: 331 meV